**Reaction energies, computed (gas phase, 298.15 K, from a machine-learned potential, ±3 kJ/mol)**

| reaction | type | reaction enthalpy (kJ/mol) | ΔG (kJ/mol) |
| --- | --- | --- | --- |
| CONc1ccncn1 + ClCl (chlorine) → CONc1ccnc(Cl)n1 + Cl (hydrogen chloride) | chlorination of the aromatic ring | -126.0 | -123.9 |
| CONc1ccncn1 + O[N+](=O)[O-] (nitric acid) → CONc1ncncc1[N+](=O)[O-] + O (water) | nitration of the aromatic ring with nitric acid | -107.3 | -99.9 |
| C=Cc1ccc(C=C)[nH]1 + O[N+](=O)[O-] (nitric acid) → C=Cc1cc([N+](=O)[O-])c(C=C)[nH]1 + O (water) | nitration of the aromatic ring with nitric acid | -125.3 | -121.8 |
| C=Cc1ccc(C=C)[nH]1 + Cl (hydrogen chloride) → C=Cc1ccc(CCCl)[nH]1 | addition of hydrogen chloride to the C=C bond | -49.7 | -6.0 |